**Conformers (calculated, isolated molecules, atoms numbered as in the SMILES, hydrogens last, ±0.4 kJ/mol)**

C=CC[C@@H]1NC(=O)[C@H]1c1cccs1

conformer  shape                                                  energy above the lowest (kJ/mol)
1          C1-C2-C3-C4 110°; C2-C3-C4-N5 -68°; C6-C8-C9-C10 -7°   0.00
2          C1-C2-C3-C4 116°; C2-C3-C4-N5 172°; C6-C8-C9-C10 -17°  2.25
3          C1-C2-C3-C4 -115°; C2-C3-C4-N5 -65°; C6-C8-C9-C10 -5°  2.72

N#Cc1cccc(/C=C/CC=O)c1

conformer  shape                                                      energy above the lowest (kJ/mol)
1          C6-C7-C8-C9 -18°; C8-C9-C10-C11 -129°; C9-C10-C11-O12 -5°  0.00
2          C6-C7-C8-C9 -163°; C8-C9-C10-C11 127°; C9-C10-C11-O12 4°   1.03
3          C6-C7-C8-C9 166°; C8-C9-C10-C11 129°; C9-C10-C11-O12 4°    1.25
4          C6-C7-C8-C9 3°; C8-C9-C10-C11 109°; C9-C10-C11-O12 109°    2.00

CCCO[C@@H]1CC[C@@](CCC(F)(F)c2ccnnc2)(SC)NC1

conformer  shape                                                                                                                                                 energy above the lowest (kJ/mol)
1          C1-C2-C3-O4 52°; C2-C3-O4-C5 65°; C3-O4-C5-C6 -168°; C7-C8-C9-C10 173°; C8-C9-C10-C11 169°; O4 on C5 axial; C9 on C8 equatorial; S20 on C8 axial      0.00
2          C1-C2-C3-O4 -63°; C2-C3-O4-C5 171°; C3-O4-C5-C6 -165°; C7-C8-C9-C10 63°; C8-C9-C10-C11 -177°; O4 on C5 axial; C9 on C8 equatorial; S20 on C8 axial    2.62
3          C1-C2-C3-O4 63°; C2-C3-O4-C5 -173°; C3-O4-C5-C6 -70°; C7-C8-C9-C10 -65°; C8-C9-C10-C11 173°; O4 on C5 axial; C9 on C8 equatorial; S20 on C8 axial     4.55
4          C1-C2-C3-O4 -178°; C2-C3-O4-C5 -177°; C3-O4-C5-C6 -157°; C7-C8-C9-C10 -65°; C8-C9-C10-C11 170°; O4 on C5 axial; C9 on C8 equatorial; S20 on C8 axial  7.13
5          C1-C2-C3-O4 -59°; C2-C3-O4-C5 -81°; C3-O4-C5-C6 -82°; C7-C8-C9-C10 64°; C8-C9-C10-C11 -175°; O4 on C5 axial; C9 on C8 equatorial; S20 on C8 axial     7.74

CCC/C=C/C(C)=O

conformer  shape                                                 energy above the lowest (kJ/mol)
1          C1-C2-C3-C4 -180°; C2-C3-C4-C5 -117°; C4-C5-C6-C7 0°  0.00
2          C1-C2-C3-C4 -65°; C2-C3-C4-C5 120°; C4-C5-C6-C7 0°    0.31
3          C1-C2-C3-C4 178°; C2-C3-C4-C5 117°; C4-C5-C6-C7 179°  2.23
4          C1-C2-C3-C4 -67°; C2-C3-C4-C5 117°; C4-C5-C6-C7 178°  2.38
5          C1-C2-C3-C4 64°; C2-C3-C4-C5 115°; C4-C5-C6-C7 -1°    2.41

CC(=O)N(C(=O)c1cccc(C(=O)O)c1)c1ccno1

conformer  shape                                                                                              energy above the lowest (kJ/mol)
1          C1-C2-N4-C5 -8°; C2-N4-C5-O6 -30°; N4-C5-C7-C8 154°; C10-C11-C12-O13 -179°; C11-C12-O14-H27 -180°  0.00
2          C1-C2-N4-C5 7°; C2-N4-C5-O6 32°; N4-C5-C7-C8 -155°; C10-C11-C12-O13 -1°; C11-C12-O14-H27 -180°     0.81
3          C1-C2-N4-C5 7°; C2-N4-C5-O6 34°; N4-C5-C7-C8 28°; C10-C11-C12-O13 0°; C11-C12-O14-H27 180°         2.62
4          C1-C2-N4-C5 6°; C2-N4-C5-O6 34°; N4-C5-C7-C8 28°; C10-C11-C12-O13 180°; C11-C12-O14-H27 -180°      3.98

O=C(O)CC1=CCC1

conformer  shape                                                  energy above the lowest (kJ/mol)
1          O1-C2-O3-H9 0°; O1-C2-C4-C5 1°; C2-C4-C5-C6 120°       0.00
2          O1-C2-O3-H9 0°; O1-C2-C4-C5 -118°; C2-C4-C5-C6 113°    1.60
3          O1-C2-O3-H9 0°; O1-C2-C4-C5 0°; C2-C4-C5-C6 180°       7.24
4          O1-C2-O3-H9 -177°; O1-C2-C4-C5 146°; C2-C4-C5-C6 106°  12.92